# Calculated conformers (isolated molecules, atoms numbered as in the SMILES, hydrogens last, ±0.1 kcal/mol)

## C#Cc1c[nH]nc1[C@@H](O)/C=N/O

{"conformer": "1", "shape": "N6-C7-C8-O9 -14°; C7-C8-O9-H17 13°; C7-C8-C10-N11 118°; C10-N11-O12-H19 -179°; hydrogen bond O9-H···N6 2.08 Å", "delta_e_kcal_per_mol": 0.00}
{"conformer": "2", "shape": "N6-C7-C8-O9 126°; C7-C8-O9-H17 110°; C7-C8-C10-N11 -121°; C10-N11-O12-H19 180°; hydrogen bond O9-H···N11 2.08 Å", "delta_e_kcal_per_mol": 0.28}
{"conformer": "3", "shape": "N6-C7-C8-O9 -21°; C7-C8-O9-H17 29°; C7-C8-C10-N11 2°; C10-N11-O12-H19 -179°; hydrogen bond O9-H···N6 2.17 Å", "delta_e_kcal_per_mol": 0.61}
{"conformer": "4", "shape": "N6-C7-C8-O9 126°; C7-C8-O9-H17 56°; C7-C8-C10-N11 119°; C10-N11-O12-H19 -179°", "delta_e_kcal_per_mol": 0.82}

## C#Cc1c[nH]nc1OC(F)F

{"conformer": "1", "shape": "N6-C7-O8-C9 -2°; C7-O8-C9-F10 83°", "delta_e_kcal_per_mol": 0.00}
{"conformer": "2", "shape": "N6-C7-O8-C9 0°; C7-O8-C9-F10 -60°", "delta_e_kcal_per_mol": 2.21}
{"conformer": "3", "shape": "N6-C7-O8-C9 174°; C7-O8-C9-F10 83°", "delta_e_kcal_per_mol": 2.75}
{"conformer": "4", "shape": "N6-C7-O8-C9 -179°; C7-O8-C9-F10 60°", "delta_e_kcal_per_mol": 4.05}

## C#Cc1cc(B(O)O)cc(C(C)(C)C)c1

{"conformer": "1", "shape": "C4-C5-B6-O7 4°; C5-B6-O7-H18 1°; C5-B6-O8-H19 -180°; C9-C10-C11-C12 -179°", "delta_e_kcal_per_mol": 0.00}
{"conformer": "2", "shape": "C4-C5-B6-O7 178°; C5-B6-O7-H18 -1°; C5-B6-O8-H19 -180°; C9-C10-C11-C12 0°", "delta_e_kcal_per_mol": 0.46}
{"conformer": "3", "shape": "C4-C5-B6-O7 -1°; C5-B6-O7-H18 -180°; C5-B6-O8-H19 180°; C9-C10-C11-C12 60°", "delta_e_kcal_per_mol": 2.17}
{"conformer": "4", "shape": "C4-C5-B6-O7 30°; C5-B6-O7-H18 5°; C5-B6-O8-H19 6°; C9-C10-C11-C12 -61°", "delta_e_kcal_per_mol": 2.80}

## C#Cc1cc(B(O)O)ccc1CCO

{"conformer": "1", "shape": "C4-C5-B6-O7 -179°; C5-B6-O7-H17 180°; C5-B6-O8-H18 0°; C10-C11-C12-C13 97°; C11-C12-C13-O14 -179°", "delta_e_kcal_per_mol": 0.00}
{"conformer": "2", "shape": "C4-C5-B6-O7 179°; C5-B6-O7-H17 180°; C5-B6-O8-H18 -180°; C10-C11-C12-C13 -96°; C11-C12-C13-O14 63°", "delta_e_kcal_per_mol": 0.77}
{"conformer": "3", "shape": "C4-C5-B6-O7 0°; C5-B6-O7-H17 180°; C5-B6-O8-H18 -180°; C10-C11-C12-C13 96°; C11-C12-C13-O14 -180°", "delta_e_kcal_per_mol": 2.01}
{"conformer": "4", "shape": "C4-C5-B6-O7 26°; C5-B6-O7-H17 5°; C5-B6-O8-H18 5°; C10-C11-C12-C13 -96°; C11-C12-C13-O14 66°", "delta_e_kcal_per_mol": 2.52}

## C#Cc1cc(B(O)O)nc(P(C)C)c1B(O)O

{"conformer": "1", "shape": "C4-C5-B6-O7 -1°; C5-B6-O7-H20 0°; C5-B6-O8-H21 0°; N9-C10-P11-C12 -89°; C10-C14-B15-O16 -65°; hydrogen bond O8-H···N9 2.18 Å", "delta_e_kcal_per_mol": 0.00}
{"conformer": "2", "shape": "C4-C5-B6-O7 179°; C5-B6-O7-H20 180°; C5-B6-O8-H21 180°; N9-C10-P11-C12 -106°; C10-C14-B15-O16 27°", "delta_e_kcal_per_mol": 3.91}
{"conformer": "3", "shape": "C4-C5-B6-O7 158°; C5-B6-O7-H20 179°; C5-B6-O8-H21 -5°; N9-C10-P11-C12 -44°; C10-C14-B15-O16 88°", "delta_e_kcal_per_mol": 6.74}

## C#Cc1cc(Br)c([P@@](C)[C@@H](C)C(C)(F)F)c(Nc2nnco2)n1

{"conformer": "1", "shape": "C5-C7-P8-C9 -51°; C7-P8-C10-C11 42°; P8-C10-C12-C13 -69°; C7-C16-N17-C18 -172°; C16-N17-C18-N19 132°", "delta_e_kcal_per_mol": 0.00}
{"conformer": "2", "shape": "C5-C7-P8-C9 -47°; C7-P8-C10-C11 44°; P8-C10-C12-C13 170°; C7-C16-N17-C18 -175°; C16-N17-C18-N19 131°", "delta_e_kcal_per_mol": 1.26}
{"conformer": "3", "shape": "C5-C7-P8-C9 -49°; C7-P8-C10-C11 39°; P8-C10-C12-C13 53°; C7-C16-N17-C18 -174°; C16-N17-C18-N19 132°", "delta_e_kcal_per_mol": 1.72}
{"conformer": "4", "shape": "C5-C7-P8-C9 128°; C7-P8-C10-C11 40°; P8-C10-C12-C13 -68°; C7-C16-N17-C18 -174°; C16-N17-C18-N19 126°", "delta_e_kcal_per_mol": 2.42}
{"conformer": "5", "shape": "C5-C7-P8-C9 158°; C7-P8-C10-C11 35°; P8-C10-C12-C13 171°; C7-C16-N17-C18 -66°; C16-N17-C18-N19 9°", "delta_e_kcal_per_mol": 3.76}